Computed electron affinities of radicals (gas phase, 298.15 K, ±2 kJ/mol):

radical	anion	electron affinity (kJ/mol)
CSC=C[CH]S(C)(=O)=O	CSC=C[CH-]S(C)(=O)=O	209
[CH2]S(=O)(=O)CC=CSC	[CH2-]S(=O)(=O)CC=CSC	226
O=C[C]1CC([N+](=O)[O-])C(=O)O1	O=C[C-]1CC([N+](=O)[O-])C(=O)O1	243
C[Si](C)(C)CCC[NH]	C[Si](C)(C)CCC[NH-]	86